## Bonds broken and formed (computed, gas phase, 298.15 K, bond dissociation enthalpies in kJ/mol, ±2 kJ/mol)

CC(C)C(C)CC(N)=O + C -> CC(C)C(C)C + CC(N)=O: ΔH 12.3 kJ/mol
  broken: C-C in CC(C)C(C)CC(N)=O 351.2, C-H in C 438.0
  formed: C-C in CC(C)C(C)C 364.7, C-H in CC(N)=O 412.2